Enthalpies of isomers, computed (isolated molecules, 298.15 K, ±1.2 kJ/mol):

C9H10F3N3OS:

| isomer | enthalpy above the lowest of these (kJ/mol) |
| --- | --- |
| C=C/C=C\c1nnn(C(F)(F)F)c1O[C@@H](C)S | 1.8 |
| C=C/C=C/c1nnn(C(F)(F)F)c1O[C@@H](C)S | 0.0 |

C9H13N5O:

| isomer | enthalpy above the lowest of these (kJ/mol) |
| --- | --- |
| NN[C@H]1C[C@H](NC(=O)c2ccncn2)C1 | 0.9 |
| NN[C@H]1C[C@@H](NC(=O)c2ccncn2)C1 | 0.0 |

C16H34N4:

| isomer | enthalpy above the lowest of these (kJ/mol) |
| --- | --- |
| C[C@@H](C1CCCCC1)[C@@H]1C[C@@H](CN)[C@H](NCCN)CN1 | 18.0 |
| C[C@@H](C1CCCCC1)[C@H]1C[C@@H](CN)[C@H](NCCN)CN1 | 15.5 |
| C[C@@H](C1CCCCC1)[C@H]1C[C@@H](CN)[C@@H](NCCN)CN1 | 0.0 |

C7H12O3:

| isomer | enthalpy above the lowest of these (kJ/mol) |
| --- | --- |
| C#CCOCOCCOC | 328.5 |
| COC[C@@H](O)/C=C/C(C)=O | 117.8 |
| CC(=O)OCOCC1CC1 | 98.8 |
| COC[C@@H]1CC[C@@H](O)C1=O | 65.4 |
| CC(=O)C[C@@H](CO)CC=O | 43.6 |
| C=CC[C@@H](CO)OC(C)=O | 40.7 |
| COC(=O)C(=O)C(C)(C)C | 8.7 |
| CCC(=O)C[C@@H](O)C(C)=O | 0.0 |